Heart of single atoms of H and Li, H10Li10, calculated:

Start (Å):
H (0.03, 1.37, -0.08); Li (0.62, 2.69, 0.04); H (1.79, 3.32, -0.09); Li (3.24, 3.27, 0.15); H (4.35, 2.35, -0.02); Li (4.62, 1.13, 0.03); H (4.19, -0.21, -0.08); Li (3.33, -1.25, -0.13); H (2.15, -2.43, -0.06); Li (1.25, -3.38, -0.05); H (0.32, -4.33, 0.03); Li (-1.35, -3.43, -0.05); H (-2.24, -2.29, 0.07); Li (-3.27, -1.35, 0.03); H (-4.14, -0.19, 0.11); Li (-4.69, 1.12, 0.05); H (-4.27, 2.38, 0.01); Li (-3.24, 3.30, 0.04); H (-1.81, 3.41, -0.13); Li (-0.58, 2.75, 0.10)

Relaxed: H10Li10
Energy released: 9.3 eV, ±2%

Relaxed positions (Å):
H (-0.03, 5.76, 0.05); Li (1.60, 5.40, 0.02); H (3.15, 4.77, -0.01); Li (4.26, 3.52, -0.02); H (5.18, 2.12, -0.02); Li (5.34, 0.46, -0.06); H (5.20, -1.21, -0.09); Li (4.31, -2.63, -0.09); H (3.23, -3.90, -0.06); Li (1.70, -4.56, -0.05); H (0.07, -4.95, -0.05); Li (-1.55, -4.55, -0.05); H (-3.10, -3.92, -0.03); Li (-4.23, -2.69, 0.02); H (-5.16, -1.29, 0.07); Li (-5.33, 0.37, 0.07); H (-5.20, 2.04, 0.07); Li (-4.29, 3.44, 0.07); H (-3.19, 4.70, 0.07); Li (-1.65, 5.35, 0.05)

Heated to 2200 K, 1.5 ps at each temperature: H7Li7 and H3Li3

---

Ladder of single atoms of Cl and Na, Na8Cl8:

Start (Å):
Na (0.06, 2.53, -0.06); Cl (0.08, 4.91, 0.10); Na (0.06, 7.41, -0.03); Cl (0.08, 9.98, -0.06); Na (0.04, 12.49, -0.03); Cl (-0.04, 15.05, -0.02); Na (5.16, 0.13, 0.03); Cl (5.18, 2.53, 0.06); Na (5.21, 5.10, 0.04); Cl (5.27, 7.53, 0.01); Na (5.34, 10.13, 0.12); Cl (5.23, 12.58, 0.01); Na (5.24, 15.10, 0.07); Cl (2.67, 2.82, 0.03); Na (2.79, 7.90, -0.02); Cl (2.61, 12.86, -0.04)

Relaxed: Na8Cl8
Energy released: 947 kJ/mol, ±2%